Molecules relaxed and distorted, calculated positions (Å). Atoms in the order of the SMILES, hydrogens last

COc1ccc([C@@H]2NC(=O)[C@@H]2[S@](C)=O)cc1

2.015 eV higher:
C1: at (-2.403, -4.100, 1.169)
O2: at (-2.932, -2.865, 0.757)
C3: at (-2.048, -1.859, 0.283)
C4: at (-2.613, -0.700, -0.174)
C5: at (-1.866, 0.329, -0.618)
C6: at (-0.483, 0.061, -0.863)
C7: at (0.308, 1.279, -1.388)
N8: at (1.560, 0.892, -2.118)
C9: at (2.289, 1.806, -1.448)
O10: at (3.447, 2.225, -1.503)
C11: at (1.095, 2.175, -0.448)
S12: at (1.322, 1.744, 1.152)
C13: at (2.580, 3.051, 1.673)
O14: at (2.088, 0.431, 1.228)
C15: at (-0.005, -1.036, -0.483)
C16: at (-0.691, -2.136, 0.091)
H17: at (-1.644, -3.868, 1.949)
H18: at (-1.881, -4.560, 0.331)
H19: at (-3.153, -4.728, 1.487)
H20: at (-3.724, -0.613, 0.043)
H21: at (-2.443, 1.226, -1.019)
H22: at (-0.345, 1.887, -2.010)
H23: at (1.726, 0.405, -2.946)
H24: at (0.827, 3.241, -0.487)
H25: at (3.338, 2.898, 1.006)
H26: at (2.007, 3.922, 1.611)
H27: at (2.850, 2.853, 2.672)
H28: at (1.122, -1.199, -0.557)
H29: at (-0.173, -3.033, 0.381)

Relaxed:
C1: at (-2.339, -4.067, 1.168)
O2: at (-2.916, -2.841, 0.761)
C3: at (-2.077, -1.906, 0.247)
C4: at (-2.673, -0.703, -0.138)
C5: at (-1.896, 0.305, -0.678)
C6: at (-0.516, 0.148, -0.836)
C7: at (0.282, 1.281, -1.408)
N8: at (1.551, 0.946, -2.062)
C9: at (2.320, 1.837, -1.371)
O10: at (3.464, 2.188, -1.456)
C11: at (1.122, 2.217, -0.477)
S12: at (1.307, 1.691, 1.243)
C13: at (2.469, 3.000, 1.658)
O14: at (2.086, 0.432, 1.241)
C15: at (0.064, -1.053, -0.450)
C16: at (-0.706, -2.082, 0.088)
H17: at (-1.604, -3.913, 1.958)
H18: at (-1.867, -4.578, 0.327)
H19: at (-3.157, -4.671, 1.546)
H20: at (-3.740, -0.587, -0.014)
H21: at (-2.368, 1.230, -0.987)
H22: at (-0.365, 1.884, -2.051)
H23: at (1.743, 0.445, -2.914)
H24: at (0.839, 3.268, -0.492)
H25: at (3.310, 2.950, 0.970)
H26: at (1.967, 3.965, 1.608)
H27: at (2.791, 2.801, 2.677)
H28: at (1.133, -1.184, -0.542)
H29: at (-0.222, -3.000, 0.382)

C=C(/C=C/c1ccco1)CCO

Relaxed:
C1: at (1.207, 1.977, 1.502)
C2: at (0.586, 0.835, 1.157)
C3: at (0.174, 0.651, -0.230)
C4: at (-0.495, -0.418, -0.700)
C5: at (-0.921, -0.570, -2.067)
C6: at (-1.592, -1.574, -2.703)
C7: at (-1.747, -1.164, -4.062)
C8: at (-1.160, 0.054, -4.152)
O9: at (-0.651, 0.434, -2.950)
C10: at (0.269, -0.260, 2.145)
C11: at (0.933, -0.117, 3.500)
O12: at (2.341, -0.275, 3.436)
H13: at (1.512, 2.191, 2.517)
H14: at (1.401, 2.739, 0.760)
H15: at (0.418, 1.454, -0.917)
H16: at (-0.761, -1.238, -0.049)
H17: at (-1.930, -2.489, -2.248)
H18: at (-2.229, -1.699, -4.860)
H19: at (-1.027, 0.750, -4.958)
H20: at (0.572, -1.220, 1.721)
H21: at (-0.816, -0.307, 2.281)
H22: at (0.579, -0.906, 4.161)
H23: at (0.668, 0.839, 3.962)
H24: at (2.671, 0.315, 2.754)

4.492 eV higher:
C1: at (1.266, 1.902, 1.508)
C2: at (0.699, 0.808, 1.220)
C3: at (0.220, 0.643, -0.355)
C4: at (-0.654, -0.433, -0.781)
C5: at (-1.051, -0.434, -2.050)
C6: at (-1.592, -1.548, -2.732)
C7: at (-1.764, -1.223, -4.090)
C8: at (-1.039, 0.025, -4.129)
O9: at (-0.544, 0.305, -2.875)
C10: at (0.295, -0.302, 2.092)
C11: at (0.916, -0.127, 3.487)
O12: at (2.392, -0.300, 3.314)
H13: at (1.553, 2.098, 2.461)
H14: at (1.314, 2.937, 0.735)
H15: at (0.342, 1.545, -0.979)
H16: at (-0.707, -1.182, -0.032)
H17: at (-1.936, -2.526, -2.341)
H18: at (-2.270, -1.764, -4.771)
H19: at (-0.993, 0.727, -5.002)
H20: at (0.575, -1.284, 1.633)
H21: at (-0.796, -0.376, 2.214)
H22: at (0.668, -1.040, 4.236)
H23: at (0.666, 0.970, 3.880)
H24: at (2.710, 0.346, 2.839)

NC/C=C(/O)CO

3.526 eV higher:
N1: at (-0.370, 1.886, -0.397)
C2: at (-1.024, 0.895, 0.735)
C3: at (-0.896, -0.451, 0.290)
C4: at (0.106, -1.244, -0.124)
O5: at (-0.099, -2.543, -0.690)
C6: at (1.564, -0.824, -0.179)
O7: at (1.857, 0.548, 0.272)
H8: at (-0.847, 1.724, -1.265)
H9: at (-0.455, 2.884, -0.012)
H10: at (-0.288, 1.082, 1.529)
H11: at (-1.970, 1.155, 1.032)
H12: at (-1.949, -0.948, 0.185)
H13: at (-0.823, -2.807, -0.647)
H14: at (2.148, -1.652, 0.370)
H15: at (2.001, -0.895, -1.244)
H16: at (1.258, 1.031, -0.019)

Relaxed:
N1: at (-0.402, 1.849, -0.341)
C2: at (-0.951, 0.954, 0.696)
C3: at (-0.948, -0.478, 0.235)
C4: at (0.115, -1.202, -0.135)
O5: at (0.003, -2.494, -0.574)
C6: at (1.566, -0.812, -0.188)
O7: at (1.879, 0.441, 0.348)
H8: at (-0.909, 1.718, -1.207)
H9: at (-0.518, 2.817, -0.067)
H10: at (-0.334, 1.079, 1.584)
H11: at (-1.975, 1.218, 0.966)
H12: at (-1.915, -0.970, 0.184)
H13: at (-0.923, -2.746, -0.563)
H14: at (2.123, -1.560, 0.377)
H15: at (1.886, -0.907, -1.233)
H16: at (1.301, 1.097, -0.081)